Calculated conformers (isolated molecules, atoms numbered as in the SMILES, hydrogens last, ±0.4 kJ/mol):

**C=C(C)CSC(=O)CC(=O)OC**

conformer	shape	relative energy (kJ/mol)
1	C1-C2-C4-S5 -114°; C2-C4-S5-C6 -97°; C4-S5-C6-O7 -5°; S5-C6-C8-C9 -95°; C6-C8-C9-O10 9°	0.0
2	C1-C2-C4-S5 -114°; C2-C4-S5-C6 -97°; C4-S5-C6-O7 -5°; S5-C6-C8-C9 -92°; C6-C8-C9-O10 1°	0.0
3	C1-C2-C4-S5 -114°; C2-C4-S5-C6 -99°; C4-S5-C6-O7 -2°; S5-C6-C8-C9 164°; C6-C8-C9-O10 -88°	2.5
4	C1-C2-C4-S5 -114°; C2-C4-S5-C6 -100°; C4-S5-C6-O7 -3°; S5-C6-C8-C9 157°; C6-C8-C9-O10 -86°	2.6
5	C1-C2-C4-S5 -113°; C2-C4-S5-C6 -101°; C4-S5-C6-O7 3°; S5-C6-C8-C9 97°; C6-C8-C9-O10 -6°	3.8

**O=C(/C=C/c1ccncc1)OCCF**

conformer	shape	relative energy (kJ/mol)
1	O1-C2-C3-C4 0°; C3-C4-C5-C6 -4°; O1-C2-O11-C12 0°; C2-O11-C12-C13 -81°; O11-C12-C13-F14 -66°	0.0
2	O1-C2-C3-C4 1°; C3-C4-C5-C6 -172°; O1-C2-O11-C12 1°; C2-O11-C12-C13 180°; O11-C12-C13-F14 -69°	1.1
3	O1-C2-C3-C4 -179°; C3-C4-C5-C6 -13°; O1-C2-O11-C12 1°; C2-O11-C12-C13 80°; O11-C12-C13-F14 67°	2.6
4	O1-C2-C3-C4 -177°; C3-C4-C5-C6 -177°; O1-C2-O11-C12 2°; C2-O11-C12-C13 -177°; O11-C12-C13-F14 -68°	3.2
5	O1-C2-C3-C4 1°; C3-C4-C5-C6 -6°; O1-C2-O11-C12 1°; C2-O11-C12-C13 -83°; O11-C12-C13-F14 -174°	4.4

**NS(=O)(=O)[C@@H]1CC[C@@H](Cc2cccc(/C=N/c3cc[nH]c3)c2)CC1**

conformer	shape	relative energy (kJ/mol)
1	H25-N1-S2-O3 3°; N1-S2-C5-C6 63°; C7-C8-C9-C10 -61°; C8-C9-C10-C11 -76°; C13-C14-C15-N16 176°; S2 on C5 equatorial; C9 on C8 equatorial	0.0
2	H25-N1-S2-O3 3°; N1-S2-C5-C6 -61°; C7-C8-C9-C10 -60°; C8-C9-C10-C11 -73°; C13-C14-C15-N16 -179°; S2 on C5 equatorial; C9 on C8 equatorial	0.0
3	H25-N1-S2-O3 -2°; N1-S2-C5-C6 62°; C7-C8-C9-C10 -64°; C8-C9-C10-C11 -74°; C13-C14-C15-N16 -1°; S2 on C5 equatorial; C9 on C8 equatorial	6.8
4	H25-N1-S2-O3 127°; N1-S2-C5-C6 64°; C7-C8-C9-C10 -175°; C8-C9-C10-C11 -105°; C13-C14-C15-N16 4°; S2 on C5 equatorial; C9 on C8 equatorial	6.9
5	H25-N1-S2-O3 5°; N1-S2-C5-C6 -62°; C7-C8-C9-C10 62°; C8-C9-C10-C11 -91°; C13-C14-C15-N16 2°; S2 on C5 equatorial; C9 on C8 equatorial	9.4